# Conformers of C=C[C@H]1CCSCC[C@H]1[C@H](OC)Sc1ccccc1, computed (isolated molecules, atoms numbered as in the SMILES, hydrogens last, ±0.4 kJ/mol)

{"conformer": "1", "shape": "C1-C2-C3-C4 120°; C8-C9-C10-O11 -40°; C9-C10-O11-C12 167°; C9-C10-S13-C14 53°; C10-S13-C14-C15 45°", "energy_above_the_lowest_kj_per_mol": 0.0}
{"conformer": "2", "shape": "C1-C2-C3-C4 -135°; C8-C9-C10-O11 55°; C9-C10-O11-C12 159°; C9-C10-S13-C14 -77°; C10-S13-C14-C15 -76°", "energy_above_the_lowest_kj_per_mol": 3.1}
{"conformer": "3", "shape": "C1-C2-C3-C4 -134°; C8-C9-C10-O11 -56°; C9-C10-O11-C12 165°; C9-C10-S13-C14 47°; C10-S13-C14-C15 -122°", "energy_above_the_lowest_kj_per_mol": 4.7}
{"conformer": "4", "shape": "C1-C2-C3-C4 -7°; C8-C9-C10-O11 53°; C9-C10-O11-C12 160°; C9-C10-S13-C14 67°; C10-S13-C14-C15 -120°", "energy_above_the_lowest_kj_per_mol": 5.7}
{"conformer": "5", "shape": "C1-C2-C3-C4 107°; C8-C9-C10-O11 46°; C9-C10-O11-C12 155°; C9-C10-S13-C14 -73°; C10-S13-C14-C15 -69°", "energy_above_the_lowest_kj_per_mol": 5.9}